# Conformers (computed, gas phase, atoms numbered as in the SMILES, hydrogens last, machine-learned potential, ±0.1 kcal/mol)

## N#C[C@H]1CCC[C@H](Cc2ccccc2)O1

conformer	shape	energy above the lowest (kcal/mol)
1	C6-C7-C8-C9 -55°; C7-C8-C9-C10 -80°; C2 on C3 axial; C8 on C7 equatorial	0.00
2	C6-C7-C8-C9 -52°; C7-C8-C9-C10 -74°; C2 on C3 axial; C8 on C7 equatorial	0.03
3	C6-C7-C8-C9 158°; C7-C8-C9-C10 33°; C2 on C3 axial; C8 on C7 equatorial	1.37
4	C6-C7-C8-C9 68°; C7-C8-C9-C10 -104°; C2 on C3 equatorial; C8 on C7 axial	3.21
5	C6-C7-C8-C9 176°; C7-C8-C9-C10 -79°; C2 on C3 equatorial; C8 on C7 axial	4.04

## N#C[C@H]1CCC[C@@H](Cc2ccccc2)O1

conformer	shape	energy above the lowest (kcal/mol)
1	C6-C7-C8-C9 -65°; C7-C8-C9-C10 -74°; C2 on C3 equatorial; C8 on C7 equatorial	0.00
2	C6-C7-C8-C9 -67°; C7-C8-C9-C10 -77°; C2 on C3 equatorial; C8 on C7 equatorial	0.01
3	C6-C7-C8-C9 -171°; C7-C8-C9-C10 -80°; C2 on C3 equatorial; C8 on C7 equatorial	0.23
4	C6-C7-C8-C9 53°; C7-C8-C9-C10 74°; C2 on C3 equatorial; C8 on C7 equatorial	0.33
5	C6-C7-C8-C9 -70°; C7-C8-C9-C10 104°; C2 on C3 axial; C8 on C7 axial	2.33

## N#C[C@H]1CCC[C@@H](Cl)O1

conformer	shape	energy above the lowest (kcal/mol)
1	C2 on C3 equatorial; Cl8 on C7 equatorial	0.00
2	differs in other angles	2.39

17
N#C[C@H]1CCC[C@@H](Cl)O1 conformer 1, 0.00 kcal/mol
N 3.100 -1.279 -1.781
C 2.272 -0.877 -1.083
C 1.228 -0.296 -0.231
C 0.384 0.719 -0.994
C -0.730 1.222 -0.085
C -1.505 0.045 0.504
C -0.533 -0.909 1.162
Cl -1.362 -2.341 1.783
O 0.436 -1.373 0.250
H 1.724 0.198 0.615
H 1.021 1.535 -1.334
H -0.031 0.224 -1.872
H -1.402 1.877 -0.637
H -0.298 1.817 0.725
H -2.235 0.380 1.239
H -2.033 -0.499 -0.279
H -0.037 -0.442 2.018

17
N#C[C@H]1CCC[C@@H](Cl)O1 conformer 2, 2.39 kcal/mol
N 1.865 1.999 2.613
C 1.141 1.417 1.926
C 0.214 0.737 1.014
C 0.608 0.954 -0.440
C -0.400 0.250 -1.360
C -1.097 -0.904 -0.630
C -0.188 -1.533 0.400
Cl 1.259 -2.256 -0.436
O 0.209 -0.641 1.389
H -0.782 1.155 1.192
H 0.645 2.024 -0.635
H 1.610 0.554 -0.581
H -1.154 0.956 -1.707
H 0.120 -0.127 -2.237
H -1.436 -1.668 -1.327
H -1.974 -0.542 -0.089
H -0.640 -2.377 0.908

## N#C[C@H]1CCC[C@H](O)O1

conformer	shape	energy above the lowest (kcal/mol)
1	C6-C7-O8-H18 174°; C2 on C3 equatorial; O8 on C7 axial	0.00
2	C6-C7-O8-H18 179°; C2 on C3 axial; O8 on C7 equatorial	0.56
3	C6-C7-O8-H18 -60°; C2 on C3 axial; O8 on C7 equatorial	1.53
4	C6-C7-O8-H18 -24°; C2 on C3 equatorial; O8 on C7 axial	3.47
5	C6-C7-O8-H18 177°	3.78

18
N#C[C@H]1CCC[C@H](O)O1 conformer 1, 0.00 kcal/mol
N -1.922 -2.773 -1.803
C -1.269 -1.913 -1.392
C -0.484 -0.781 -0.886
C -1.368 0.242 -0.183
C -0.486 1.349 0.381
C 0.590 0.740 1.271
C 1.356 -0.336 0.530
O 2.106 0.287 -0.481
O 0.494 -1.324 -0.007
H 0.011 -0.308 -1.738
H -1.912 -0.262 0.617
H -2.098 0.633 -0.893
H -0.018 1.898 -0.437
H -1.088 2.059 0.948
H 1.295 1.494 1.618
H 0.132 0.275 2.145
H 2.003 -0.901 1.202
H 2.660 -0.382 -0.891

18
N#C[C@H]1CCC[C@H](O)O1 conformer 2, 0.56 kcal/mol
N -0.529 2.574 1.697
C -0.866 1.561 1.251
C -1.268 0.264 0.654
C -1.234 0.343 -0.871
C 0.204 0.442 -1.362
C 1.037 -0.687 -0.764
C 0.911 -0.676 0.740
O 1.572 -1.776 1.257
O -0.459 -0.785 1.138
H -2.275 0.044 1.005
H -1.696 -0.571 -1.247
H -1.832 1.190 -1.205
H 0.624 1.407 -1.068
H 0.233 0.401 -2.450
H 2.088 -0.588 -1.031
H 0.685 -1.658 -1.116
H 1.305 0.260 1.157
H 1.500 -1.746 2.214

18
N#C[C@H]1CCC[C@H](O)O1 conformer 3, 1.53 kcal/mol
N 0.836 -2.296 -2.046
C 0.052 -1.603 -1.555
C -0.932 -0.717 -0.886
C -0.963 -0.998 0.614
C 0.333 -0.528 1.260
C 0.596 0.927 0.884
C 0.588 1.096 -0.623
O 0.748 2.408 -1.032
O -0.654 0.638 -1.163
H -1.904 -0.915 -1.334
H -1.810 -0.449 1.027
H -1.132 -2.062 0.782
H 1.161 -1.151 0.912
H 0.282 -0.642 2.342
H 1.556 1.271 1.268
H -0.185 1.570 1.300
H 1.405 0.532 -1.083
H 0.022 2.921 -0.667

18
N#C[C@H]1CCC[C@H](O)O1 conformer 4, 3.47 kcal/mol
N 0.954 -0.111 3.737
C 0.553 -0.199 2.657
C 0.015 -0.238 1.291
C -0.036 1.161 0.685
C -0.512 1.062 -0.759
C 0.354 0.062 -1.520
C 0.407 -1.273 -0.795
O -0.816 -1.959 -0.843
O 0.849 -1.101 0.541
H -0.995 -0.659 1.348
H 0.968 1.586 0.723
H -0.693 1.793 1.283
H -1.564 0.760 -0.776
H -0.472 2.038 -1.241
H -0.010 -0.095 -2.535
H 1.374 0.444 -1.586
H 1.153 -1.935 -1.226
H -1.530 -1.335 -0.983